Conformers of CC(C)(C)[C@@H]1N[C@@H](Nc2ccsc2)C[C@H]1C(F)F, computed (gas phase, atoms numbered as in the SMILES, hydrogens last, from a machine-learned potential, ±0.1 kcal/mol)

| conformer | shape | energy above the lowest (kcal/mol) |
| --- | --- | --- |
| 1 | C1-C2-C5-N6 -174°; N6-C7-N8-C9 -165°; C7-N8-C9-C10 170°; C14-C15-C16-F17 -65° | 0.00 |
| 2 | C1-C2-C5-N6 -61°; N6-C7-N8-C9 -174°; C7-N8-C9-C10 60°; C14-C15-C16-F17 56° | 0.30 |
| 3 | C1-C2-C5-N6 -177°; N6-C7-N8-C9 -175°; C7-N8-C9-C10 -165°; C14-C15-C16-F17 -176° | 0.43 |
| 4 | C1-C2-C5-N6 -56°; N6-C7-N8-C9 -72°; C7-N8-C9-C10 -154°; C14-C15-C16-F17 -177° | 1.20 |